## Bond dissociation enthalpies, calculated (isolated molecules, 298.15 K, some bonds left out, ±0.5 kcal/mol)

### C=CCC#CCN(C)C

| bond | radicals formed | bond dissociation enthalpy (kcal/mol) |
| --- | --- | --- |
| C-N | [CH2]C#CCC=C + C[N]C | 68.0 |
| C-H | C=C[CH]C#CCN(C)C + [H] | 78.4 |
| C-N | C=CCC#CC[N]C + [CH3] | 80.7 |
| C-H | C=CCC#C[CH]N(C)C + [H] | 81.7 |
| C-C | [CH]=C + [CH2]C#CCN(C)C | 89.2 |
| C-H | [CH2]N(C)CC#CCC=C + [H] | 93.1 |
| C-H | C=[C]CC#CCN(C)C + [H] | 109.0 |
| C-C | [CH2]C=C + [C]#CCN(C)C | 109.1 |
| C-H | [CH]=CCC#CCN(C)C + [H] | 112.0 |
| C-C | [C]#CCC=C + [CH2]N(C)C | 116.1 |

### Cc1ccc(C=O)cc1

| bond | radicals formed | bond dissociation enthalpy (kcal/mol) |
| --- | --- | --- |
| C-H | [CH2]c1ccc(C=O)cc1 + [H] | 88.8 |
| C-H | Cc1ccc([C]=O)cc1 + [H] | 90.8 |
| C-C | Cc1cc[c]cc1 + [CH]=O | 99.8 |
| C-C | [CH3] + O=Cc1cc[c]cc1 | 103.8 |
| C-H | Cc1[c]cc(C=O)cc1 + [H] | 112.7 |
| C-H | Cc1c[c]c(C=O)cc1 + [H] | 114.7 |

### FC(F)C1OC1[SiH3]

| bond | radicals formed | bond dissociation enthalpy (kcal/mol) |
| --- | --- | --- |
| C-Si | FC(F)C1[CH]O1 + [SiH3] | 88.4 |
| Si-H | FC(F)C1OC1[SiH2] + [H] | 92.2 |
| C-H | FC(F)C1O[C]1[SiH3] + [H] | 97.2 |
| C-C | F[CH]F + [SiH3]C1[CH]O1 | 98.7 |
| C-H | F[C](F)C1OC1[SiH3] + [H] | 101.4 |
| C-H | FC(F)[C]1OC1[SiH3] + [H] | 104.8 |

### NS(=O)(=O)C1COCO1

| bond | radicals formed | bond dissociation enthalpy (kcal/mol) |
| --- | --- | --- |
| C-S | N[S](=O)=O + [CH]1COCO1 | 70.0 |
| N-S | [NH2] + O=[S](=O)C1COCO1 | 77.0 |
| C-H | NS(=O)(=O)C1[CH]OCO1 + [H] | 94.9 |
| C-H | NS(=O)(=O)C1CO[CH]O1 + [H] | 96.6 |
| C-H | NS(=O)(=O)[C]1COCO1 + [H] | 96.9 |
| N-H | [NH]S(=O)(=O)C1COCO1 + [H] | 109.2 |

### N#CCNCC(F)(F)F

| bond | radicals formed | bond dissociation enthalpy (kcal/mol) |
| --- | --- | --- |
| C-N | [CH2]C#N + [NH]CC(F)(F)F | 74.9 |
| C-H | N#C[CH]NCC(F)(F)F + [H] | 84.0 |
| C-N | N#CC[NH] + [CH2]C(F)(F)F | 86.0 |
| C-C | [CH2]NCC#N + F[C](F)F | 92.8 |
| C-H | N#CCN[CH]C(F)(F)F + [H] | 93.8 |
| N-H | N#CC[N]CC(F)(F)F + [H] | 98.1 |
| C-C | [C]#N + [CH2]NCC(F)(F)F | 111.2 |
| C-F | N#CCNC[C](F)F + [F] | 127.7 |

### CC(C)(C)CC(O)CS

| bond | radicals formed | bond dissociation enthalpy (kcal/mol) |
| --- | --- | --- |
| C-S | [CH2]C(O)CC(C)(C)C + [SH] | 77.4 |
| C-C | CC(C)(C)C[CH]O + [CH2]S | 81.2 |
| C-C | [CH2]C(C)(C)C + O[CH]CS | 84.9 |
| C-C | [CH3] + C[C](C)CC(O)CS | 85.6 |
| C-C | C[C](C)C + [CH2]C(O)CS | 86.0 |
| S-H | CC(C)(C)CC(O)C[S] + [H] | 87.2 |
| C-H | CC(C)(C)C[C](O)CS + [H] | 92.2 |
| C-O | CC(C)(C)C[CH]CS + [OH] | 94.6 |
| C-H | CC(C)(C)CC(O)[CH]S + [H] | 95.8 |
| C-H | CC(C)(C)[CH]C(O)CS + [H] | 100.3 |
| C-H | [CH2]C(C)(C)CC(O)CS + [H] | 101.8 |
| O-H | CC(C)(C)CC([O])CS + [H] | 107.1 |

### Brc1ccoc1

| bond | radicals formed | bond dissociation enthalpy (kcal/mol) |
| --- | --- | --- |
| C-Br | [Br] + [c]1ccoc1 | 86.3 |
| C-H | Brc1c[c]oc1 + [H] | 119.9 |
| C-H | Brc1[c]coc1 + [H] | 121.3 |
| C-H | Brc1[c]occ1 + [H] | 121.7 |

### C=C(C)CCCBr

| bond | radicals formed | bond dissociation enthalpy (kcal/mol) |
| --- | --- | --- |
| C-Br | [CH2]CCC(=C)C + [Br] | 71.8 |
| C-C | [CH2]C(=C)C + [CH2]CBr | 74.7 |
| C-H | C=C(C)[CH]CCBr + [H] | 87.7 |
| C-H | [CH2]C(=C)CCCBr + [H] | 88.3 |
| C-C | [CH2]CC(=C)C + [CH2]Br | 90.5 |
| C-H | C=C(C)C[CH]CBr + [H] | 96.0 |
| C-C | C=[C]C + [CH2]CCBr | 99.0 |
| C-C | C=[C]CCCBr + [CH3] | 99.1 |
| C-H | C=C(C)CC[CH]Br + [H] | 99.2 |
| C-H | [CH]=C(C)CCCBr + [H] | 112.0 |